Computed conformers (gas phase, atoms numbered as in the SMILES, hydrogens last, from a machine-learned potential, ±0.4 kJ/mol)

**C=C[C@H](S/C=C\[N+](=O)[O-])[C@@H]1CO1**

conformer: shape | relative energy (kJ/mol)
- 1: C1-C2-C3-S4 116°; C2-C3-S4-C5 -57°; C3-S4-C5-C6 -177°; C5-C6-N7-O8 -2°; C2-C3-C10-C11 148° | 0.0
- 2: C1-C2-C3-S4 -114°; C2-C3-S4-C5 179°; C3-S4-C5-C6 -180°; C5-C6-N7-O8 -180°; C2-C3-C10-C11 -89° | 3.1
- 3: C1-C2-C3-S4 -118°; C2-C3-S4-C5 59°; C3-S4-C5-C6 178°; C5-C6-N7-O8 1°; C2-C3-C10-C11 -92° | 7.3
- 4: C1-C2-C3-S4 -111°; C2-C3-S4-C5 -62°; C3-S4-C5-C6 180°; C5-C6-N7-O8 0°; C2-C3-C10-C11 -91° | 16.4

**CC[C@H]1CC[C@H]2CCCCC[C@H]21**

- 1: C1-C2-C3-C4 -179° | 0.0
- 2: C1-C2-C3-C4 69° | 1.9
- 3: C1-C2-C3-C4 178° | 6.4
- 4: C1-C2-C3-C4 66° | 7.6
- 5: C1-C2-C3-C4 63° | 8.9

**CC[C@H]1CC[C@@H]2CCCCC[C@H]21**

- 1: C1-C2-C3-C4 65° | 0.0
- 2: C1-C2-C3-C4 64° | 0.9
- 3: C1-C2-C3-C4 75° | 2.3
- 4: C1-C2-C3-C4 164° | 2.6
- 5: C1-C2-C3-C4 70° | 4.5

**CC[C@H]1CC[C@@H]2CCCCC[C@@H]21**

- 1: C1-C2-C3-C4 63° | 0.0
- 2: C1-C2-C3-C4 177° | 2.4
- 3: C1-C2-C3-C4 -54° | 5.5
- 4: C1-C2-C3-C4 64° | 7.8
- 5: C1-C2-C3-C4 154° | 10.6

**N#CCNC(=O)[C@H](N)O**

- 1: C2-C3-N4-C5 -92°; C3-N4-C5-O6 -5°; N4-C5-C7-N8 -37°; C5-C7-N8-H14 -75°; C5-C7-O9-H16 -17°; hydrogen bond O9-H···O6 2.04 Å | 0.0
- 2: C2-C3-N4-C5 115°; C3-N4-C5-O6 3°; N4-C5-C7-N8 -33°; C5-C7-N8-H14 -76°; C5-C7-O9-H16 -20°; hydrogen bond O9-H···O6 2.06 Å | 0.6
- 3: C2-C3-N4-C5 168°; C3-N4-C5-O6 -2°; N4-C5-C7-N8 -35°; C5-C7-N8-H14 167°; C5-C7-O9-H16 -19°; hydrogen bond O9-H···O6 2.05 Å | 2.2
- 4: C2-C3-N4-C5 105°; C3-N4-C5-O6 4°; N4-C5-C7-N8 142°; C5-C7-N8-H14 28°; C5-C7-O9-H16 94° | 7.2
- 5: C2-C3-N4-C5 -112°; C3-N4-C5-O6 -3°; N4-C5-C7-N8 141°; C5-C7-N8-H14 150°; C5-C7-O9-H16 94° | 7.7

**CC(C)(C)/C=C(/O)CCF**

- 1: C1-C2-C5-C6 67°; C5-C6-O7-H21 -1°; C5-C6-C8-C9 109°; C6-C8-C9-F10 179° | 0.0
- 2: C1-C2-C5-C6 -133°; C5-C6-O7-H21 5°; C5-C6-C8-C9 -101°; C6-C8-C9-F10 69° | 0.9
- 3: C1-C2-C5-C6 5°; C5-C6-O7-H21 -2°; C5-C6-C8-C9 100°; C6-C8-C9-F10 176° | 3.3
- 4: C1-C2-C5-C6 122°; C5-C6-O7-H21 -158°; C5-C6-C8-C9 115°; C6-C8-C9-F10 65° | 5.8